Calculated positions (Å), relaxed molecules. Atoms in the order of the SMILES, hydrogens last

atom,x (Å),y (Å),z (Å)
C1,4.270,-0.448,2.455
O2,2.992,-0.826,1.927
C3,2.030,0.089,2.098
O4,2.199,1.150,2.648
C5,0.744,-0.364,1.523
C6,-0.513,0.128,2.183
C7,-0.107,0.713,0.867
C8,-0.844,0.403,-0.378
C9,-0.925,1.374,-1.379
C10,-1.607,1.130,-2.562
C11,-2.207,-0.106,-2.735
N12,-2.927,-0.379,-3.983
O13,-3.423,-1.488,-4.121
O14,-2.987,0.519,-4.810
C15,-2.146,-1.096,-1.766
C16,-1.464,-0.832,-0.589
H17,4.204,-0.301,3.530
H18,4.611,0.474,1.991
H19,4.937,-1.267,2.218
H20,0.744,-1.341,1.065
H21,-1.357,-0.543,2.196
H22,-0.379,0.753,3.052
H23,0.325,1.702,0.918
H24,-0.447,2.332,-1.227
H25,-1.677,1.872,-3.342
H26,-2.626,-2.046,-1.943
H27,-1.417,-1.602,0.168

Bonds of each atom but hydrogen, with their lengths:
C1: O2 1.434, H17 1.087, H18 1.087, H19 1.083
O2: C1 1.434, C3 1.339
C3: O2 1.339, O4 1.207, C5 1.480
O4: C3 1.207
C5: C3 1.480, C6 1.503, C7 1.521, H20 1.079
C6: C5 1.503, C7 1.496, H21 1.078, H22 1.079
C7: C5 1.521, C6 1.496, C8 1.480, H23 1.080
C8: C7 1.480, C9 1.397, C16 1.398
C9: C8 1.397, C10 1.387, H24 1.081
C10: C9 1.387, C11 1.385, H25 1.079
C11: C10 1.385, N12 1.466, C15 1.387
N12: C11 1.466, O13 1.223, O14 1.222
O13: N12 1.223
O14: N12 1.222
C15: C11 1.387, C16 1.386, H26 1.079
C16: C8 1.398, C15 1.386, H27 1.081

Double bonds: C3=O4, N12=O13
Aromatic bonds: C8:C9, C8:C16, C9:C10, C10:C11, C11:C15, C15:C16

SMILES: COC(=O)[C@H]1C[C@@H]1c1ccc([N+](=O)[O-])cc1

atom,x (Å),y (Å),z (Å)
C1,4.525,1.701,-0.510
C2,3.128,1.340,-0.112
O3,2.143,2.000,-0.323
O4,3.098,0.153,0.526
C5,1.801,-0.311,0.893
C6,1.111,0.413,2.039
C7,-0.364,0.075,1.799
C8,-0.541,0.217,0.285
C9,-1.762,-0.390,-0.351
C10,-1.948,-0.273,-1.731
C11,-3.070,-0.816,-2.341
C12,-4.029,-1.481,-1.583
C13,-3.856,-1.596,-0.211
C14,-2.729,-1.053,0.401
C15,0.792,-0.290,-0.265
O16,1.042,-0.648,-1.385
H17,4.899,0.957,-1.210
H18,4.524,2.681,-0.972
H19,5.173,1.694,0.363
H20,1.954,-1.361,1.150
H21,1.271,1.486,1.947
H22,1.470,0.085,3.012
H23,-0.556,-0.956,2.101
H24,-1.039,0.717,2.361
H25,-0.510,1.287,0.046
H26,-1.204,0.237,-2.325
H27,-3.198,-0.718,-3.410
H28,-4.905,-1.900,-2.058
H29,-4.598,-2.104,0.389
H30,-2.618,-1.144,1.473

Bonds of each atom but hydrogen, with their lengths:
C1: C2 1.497, H17 1.088, H18 1.083, H19 1.087
C2: C1 1.497, O3 1.204, O4 1.348
O3: C2 1.204
O4: C2 1.348, C5 1.426
C5: O4 1.426, C6 1.521, C15 1.536, H20 1.092
C6: C5 1.521, C7 1.532, H21 1.089, H22 1.088
C7: C6 1.532, C8 1.531, H23 1.091, H24 1.088
C8: C7 1.531, C9 1.505, C15 1.529, H25 1.097
C9: C8 1.505, C10 1.397, C14 1.393
C10: C9 1.397, C11 1.388, H26 1.080
C11: C10 1.388, C12 1.392, H27 1.081
C12: C11 1.392, C13 1.388, H28 1.081
C13: C12 1.388, C14 1.393, H29 1.081
C14: C9 1.393, C13 1.393, H30 1.082
C15: C5 1.536, C8 1.529, O16 1.202
O16: C15 1.202

Double bonds: C2=O3, C15=O16
Aromatic bonds: C9:C10, C9:C14, C10:C11, C11:C12, C12:C13, C13:C14

C8 [C@H]: H25, C9, C15 anticlockwise seen from C7

SMILES: CC(=O)O[C@H]1CC[C@H](c2ccccc2)C1=O

atom,x (Å),y (Å),z (Å)
N1,3.795,-1.968,-1.529
C2,2.801,-1.395,-1.671
C3,1.542,-0.674,-1.836
C4,0.805,-0.577,-0.545
C5,1.046,-1.024,0.709
C6,-0.068,-0.585,1.501
C7,-0.897,0.090,0.669
C8,-2.182,0.817,0.858
N9,-2.122,2.263,0.660
O10,-0.373,0.104,-0.597
H11,0.938,-1.191,-2.584
H12,1.759,0.321,-2.228
H13,1.904,-1.590,1.024
H14,-0.228,-0.753,2.552
H15,-2.933,0.418,0.175
H16,-2.532,0.616,1.869
H17,-1.413,2.663,1.262
H18,-1.839,2.466,-0.290

Bonds of each atom but hydrogen, with their lengths:
N1: C2 1.156
C2: N1 1.156, C3 1.460
C3: C2 1.460, C4 1.490, H11 1.092, H12 1.091
C4: C3 1.490, C5 1.353, O10 1.362
C5: C4 1.353, C6 1.436, H13 1.075
C6: C5 1.436, C7 1.355, H14 1.076
C7: C6 1.355, C8 1.488, O10 1.370
C8: C7 1.488, N9 1.461, H15 1.091, H16 1.089
N9: C8 1.461, H17 1.012, H18 1.012
O10: C4 1.362, C7 1.370

Triple bond: N1#C2
Aromatic bonds: C4:C5, C4:O10, C5:C6, C6:C7, C7:O10

SMILES: N#CCc1ccc(CN)o1

atom,x (Å),y (Å),z (Å)
O1,0.338,-2.605,1.288
C2,-0.561,-1.814,1.139
C3,-0.427,-0.493,0.438
Si4,-1.131,-0.710,-1.325
C5,0.985,-0.055,0.331
C6,1.501,1.166,0.183
N7,0.722,2.386,0.119
O8,-0.503,2.318,0.144
O9,1.362,3.426,0.042
H10,-1.579,-2.044,1.499
H11,-1.075,0.250,0.902
H12,-2.515,-1.207,-1.211
H13,-1.086,0.583,-2.019
H14,-0.296,-1.707,-2.017
H15,1.709,-0.862,0.369
H16,2.556,1.370,0.118

Bonds of each atom but hydrogen, with their lengths:
O1: C2 1.207
C2: O1 1.207, C3 1.501, H10 1.104
C3: C2 1.501, Si4 1.911, C5 1.482, H11 1.090
Si4: C3 1.911, H12 1.475, H13 1.468, H14 1.473
C5: C3 1.482, C6 1.334, H15 1.085
C6: C5 1.334, N7 1.449, H16 1.077
N7: C6 1.449, O8 1.227, O9 1.224
O8: N7 1.227
O9: N7 1.224

Double bonds: O1=C2, C5=C6, N7=O8

C3 [C@H]: H11, Si4, C5 anticlockwise seen from C2
C5=C6 Z: C3 and N7 on the same side

SMILES: O=C[C@H]([SiH3])/C=C\[N+](=O)[O-]